Computed effects of one substituent (gas phase, 298.15 K, from a machine-learned potential, ±2 kJ/mol):

Bond dissociation enthalpy

substituent: molecule; product; bond dissociation enthalpy (kJ/mol)
carbamoyl: NC(=O)c1cccc(CCF)c1; NC(=O)c1[c]ccc(CCF)c1 + [H]; 465.4
dimethylamino: CN(C)c1cccc(CCF)c1; CN(C)c1[c]ccc(CCF)c1 + [H]; 466.6
tert-butyl: CC(C)(C)c1cccc(CCF)c1; CC(C)(C)c1[c]ccc(CCF)c1 + [H]; 466.9
acetyl: CC(=O)c1cccc(CCF)c1; CC(=O)c1[c]ccc(CCF)c1 + [H]; 468.7
isopropyl: CC(C)c1cccc(CCF)c1; CC(C)c1[c]ccc(CCF)c1 + [H]; 469.9
cyclopropyl: FCCc1cccc(C2CC2)c1; FCCc1cc[c]c(C2CC2)c1 + [H]; 470.2
methylthio: CSc1cccc(CCF)c1; CSc1[c]ccc(CCF)c1 + [H]; 470.5
vinyl: C=Cc1cccc(CCF)c1; C=Cc1[c]ccc(CCF)c1 + [H]; 470.7
aminomethyl: NCc1cccc(CCF)c1; NCc1[c]ccc(CCF)c1 + [H]; 472.1
methyl: Cc1cccc(CCF)c1; Cc1[c]ccc(CCF)c1 + [H]; 472.2
ethyl: CCc1cccc(CCF)c1; CCc1[c]ccc(CCF)c1 + [H]; 472.2
methoxy: COc1cccc(CCF)c1; COc1[c]ccc(CCF)c1 + [H]; 472.3
phenyl: FCCc1cccc(-c2ccccc2)c1; FCCc1cc[c]c(-c2ccccc2)c1 + [H]; 472.4
benzyl: FCCc1cccc(Cc2ccccc2)c1; FCCc1cc[c]c(Cc2ccccc2)c1 + [H]; 472.5
hydroxymethyl: OCc1cccc(CCF)c1; OCc1[c]ccc(CCF)c1 + [H]; 472.6
H: FCCc1ccccc1; FCCc1cc[c]cc1 + [H]; 472.7
mercapto: FCCc1cccc(S)c1; FCCc1cc[c]c(S)c1 + [H]; 473.5
acetamido: CC(=O)Nc1cccc(CCF)c1; CC(=O)Nc1[c]ccc(CCF)c1 + [H]; 473.9
amino: Nc1cccc(CCF)c1; Nc1[c]ccc(CCF)c1 + [H]; 474.9
hydroxy: Oc1cccc(CCF)c1; Oc1[c]ccc(CCF)c1 + [H]; 475.4
formyl: O=Cc1cccc(CCF)c1; O=Cc1[c]ccc(CCF)c1 + [H]; 475.4
methoxycarbonyl: COC(=O)c1cccc(CCF)c1; COC(=O)c1[c]ccc(CCF)c1 + [H]; 476.8
carboxy: O=C(O)c1cccc(CCF)c1; O=C(O)c1[c]ccc(CCF)c1 + [H]; 477.2
acetoxy: CC(=O)Oc1cccc(CCF)c1; CC(=O)Oc1[c]ccc(CCF)c1 + [H]; 478.0
ethynyl: C#Cc1cccc(CCF)c1; C#Cc1[c]ccc(CCF)c1 + [H]; 478.2
bromo: FCCc1cccc(Br)c1; FCCc1cc[c]c(Br)c1 + [H]; 478.6
trifluoromethyl: FCCc1cccc(C(F)(F)F)c1; FCCc1cc[c]c(C(F)(F)F)c1 + [H]; 478.7
methylsulfonyl: CS(=O)(=O)c1cccc(CCF)c1; CS(=O)(=O)c1[c]ccc(CCF)c1 + [H]; 479.6
cyano: N#Cc1cccc(CCF)c1; N#Cc1[c]ccc(CCF)c1 + [H]; 480.2
chloro: FCCc1cccc(Cl)c1; FCCc1cc[c]c(Cl)c1 + [H]; 480.4
fluoro: FCCc1cccc(F)c1; FCCc1cc[c]c(F)c1 + [H]; 483.5
nitro: O=[N+]([O-])c1cccc(CCF)c1; O=[N+]([O-])c1[c]ccc(CCF)c1 + [H]; 484.4

Deprotonation enthalpy

substituent: molecule; product; deprotonation enthalpy (kJ/mol)
nitro: O=[N+]([O-])CCCCc1ccccc1; O=[N+]([O-])[CH-]CCCc1ccccc1; 1477.1
formyl: O=CCCCCc1ccccc1; O=C[CH-]CCCc1ccccc1; 1512.9
acetyl: CC(=O)CCCCc1ccccc1; CC(=O)[CH-]CCCc1ccccc1; 1521.4
methylsulfonyl: CS(=O)(=O)CCCCc1ccccc1; CS(=O)(=O)[CH-]CCCc1ccccc1; 1522.6
carboxy: O=C(O)CCCCc1ccccc1; O=C(O)[CH-]CCCc1ccccc1; 1533.5
methoxycarbonyl: COC(=O)CCCCc1ccccc1; COC(=O)[CH-]CCCc1ccccc1; 1540.8
cyano: N#CCCCCc1ccccc1; N#C[CH-]CCCc1ccccc1; 1547.9
carbamoyl: NC(=O)CCCCc1ccccc1; NC(=O)[CH-]CCCc1ccccc1; 1548.9